# Tautomeric equilibria, computed (gas phase, 298.15 K, from a machine-learned potential, ±2 kJ/mol)

| tautomer A | tautomer B | ΔH (A to B) (kJ/mol) | ΔG (A to B) (kJ/mol) | B at equilibrium (%) |
| --- | --- | --- | --- | --- |
| C#CC1CC=C(O)C(=C(N)O)C1 | C#CC1CCC(=O)C(C(N)=O)C1 | -107.7 | -106.8 | >99 |
| C#CC1CC=C(O)C(C(N)=O)C1 | C#CC1CCC(=O)C(C(N)=O)C1 | -39.6 | -39.5 | >99 |
| C#CC1CCC(=O)C(=C(N)O)C1 | C#CC1CCC(=O)C(C(N)=O)C1 | -12.8 | -10.3 | 98 |
| C#CC1CC=C(O)C(C(=N)O)C1 | C#CC1CCC(=O)C(C(N)=O)C1 | -94.1 | -95.4 | >99 |
| C#CC1CC=C(O)C(C)C1 | C#CC1CCC(=O)C(C)C1 | -43.8 | -43.5 | >99 |
| C#CC1CCC(O)=C(C)C1 | C#CC1CCC(=O)C(C)C1 | -39.2 | -36.5 | >99 |